Calculated reaction energies (isolated molecules, 298.15 K, machine-learned potential, ±3 kJ/mol)

| reaction | type | reaction enthalpy (kJ/mol) |
| --- | --- | --- |
| C#Cc1cc(O)[nH]n1 + O[N+](=O)[O-] -> C#Cc1n[nH]c(O)c1[N+](=O)[O-] + O | nitration of the aromatic ring with nitric acid | -134 |
| C#Cc1cc(O)[nH]n1 + [H][H] -> C=Cc1cc(O)[nH]n1 | hydrogenation of the C#C bond to C=C | -183 |
| NCc1nsnc1F + ClCl -> NC(Cl)c1nsnc1F + Cl | chlorination of a saturated carbon | -133 |
| CP(C)c1cnon1 + O[N+](=O)[O-] -> CP(C)c1nonc1[N+](=O)[O-] + O | nitration of the aromatic ring with nitric acid | -83 |
| CP(C)c1cnon1 + ClCl -> CP(CCl)c1cnon1 + Cl | chlorination of a saturated carbon | -107 |
| CSc1cc(C=O)no1 + CO -> COC(O)c1cc(SC)on1 | addition of methanol to the carbonyl group | -44 |
| CSc1cc(C=O)no1 + O -> CSc1cc(C(O)O)no1 | hydration of the carbonyl group | -22 |